## Computed bond strengths (isolated molecules, 298.15 K, ±2 kJ/mol)

### CSc1cccc(OCBr)c1

{"bond": "C-H", "radicals_formed": "CSc1[c]ccc(OCBr)c1 + hydrogen atom ([H])", "bond_dissociation_enthalpy_kj_per_mol": 478}
{"bond": "C-H", "radicals_formed": "CSc1cc[c]c(OCBr)c1 + hydrogen atom ([H])", "bond_dissociation_enthalpy_kj_per_mol": 475}
{"bond": "C-H", "radicals_formed": "CSc1c[c]cc(OCBr)c1 + hydrogen atom ([H])", "bond_dissociation_enthalpy_kj_per_mol": 472}
{"bond": "C-H", "radicals_formed": "CSc1[c]c(OCBr)ccc1 + hydrogen atom ([H])", "bond_dissociation_enthalpy_kj_per_mol": 468}
{"bond": "C-O", "radicals_formed": "CSc1c[c]ccc1 + [O]CBr", "bond_dissociation_enthalpy_kj_per_mol": 419}
{"bond": "C-H", "radicals_formed": "CSc1cccc(O[CH]Br)c1 + hydrogen atom ([H])", "bond_dissociation_enthalpy_kj_per_mol": 407}
{"bond": "C-H", "radicals_formed": "[CH2]Sc1cccc(OCBr)c1 + hydrogen atom ([H])", "bond_dissociation_enthalpy_kj_per_mol": 394}
{"bond": "C-S", "radicals_formed": "C[S] + BrCOc1c[c]ccc1", "bond_dissociation_enthalpy_kj_per_mol": 362}
{"bond": "C-Br", "radicals_formed": "[CH2]Oc1cccc(SC)c1 + bromine atom ([Br])", "bond_dissociation_enthalpy_kj_per_mol": 287}
{"bond": "C-S", "radicals_formed": "methyl radical ([CH3]) + [S]c1cccc(OCBr)c1", "bond_dissociation_enthalpy_kj_per_mol": 284}
{"bond": "C-O", "radicals_formed": "CSc1cccc([O])c1 + [CH2]Br", "bond_dissociation_enthalpy_kj_per_mol": 274}

### CSc1cccc(OCC(C)(C)C)c1

{"bond": "C-H", "radicals_formed": "CSc1[c]ccc(OCC(C)(C)C)c1 + hydrogen atom ([H])", "bond_dissociation_enthalpy_kj_per_mol": 475}
{"bond": "C-H", "radicals_formed": "CSc1cc[c]c(OCC(C)(C)C)c1 + hydrogen atom ([H])", "bond_dissociation_enthalpy_kj_per_mol": 474}
{"bond": "C-H", "radicals_formed": "CSc1c[c]cc(OCC(C)(C)C)c1 + hydrogen atom ([H])", "bond_dissociation_enthalpy_kj_per_mol": 470}
{"bond": "C-H", "radicals_formed": "CSc1[c]c(OCC(C)(C)C)ccc1 + hydrogen atom ([H])", "bond_dissociation_enthalpy_kj_per_mol": 470}
{"bond": "C-H", "radicals_formed": "[CH2]C(C)(C)COc1cccc(SC)c1 + hydrogen atom ([H])", "bond_dissociation_enthalpy_kj_per_mol": 431}
{"bond": "C-O", "radicals_formed": "CSc1c[c]ccc1 + CC(C)(C)C[O]", "bond_dissociation_enthalpy_kj_per_mol": 425}
{"bond": "C-H", "radicals_formed": "CSc1cccc(O[CH]C(C)(C)C)c1 + hydrogen atom ([H])", "bond_dissociation_enthalpy_kj_per_mol": 406}
{"bond": "C-H", "radicals_formed": "[CH2]Sc1cccc(OCC(C)(C)C)c1 + hydrogen atom ([H])", "bond_dissociation_enthalpy_kj_per_mol": 393}
{"bond": "C-C", "radicals_formed": "CSc1cccc(OC[C](C)C)c1 + methyl radical ([CH3])", "bond_dissociation_enthalpy_kj_per_mol": 371}
{"bond": "C-C", "radicals_formed": "[CH2]Oc1cccc(SC)c1 + tert-butyl radical (C[C](C)C)", "bond_dissociation_enthalpy_kj_per_mol": 362}
{"bond": "C-S", "radicals_formed": "C[S] + CC(C)(C)COc1c[c]ccc1", "bond_dissociation_enthalpy_kj_per_mol": 361}
{"bond": "C-O", "radicals_formed": "CSc1cccc([O])c1 + [CH2]C(C)(C)C", "bond_dissociation_enthalpy_kj_per_mol": 285}
{"bond": "C-S", "radicals_formed": "methyl radical ([CH3]) + CC(C)(C)COc1cccc([S])c1", "bond_dissociation_enthalpy_kj_per_mol": 280}

### CSc1cccc(OCC(F)(F)F)c1

{"bond": "C-F", "radicals_formed": "CSc1cccc(OC[C](F)F)c1 + fluorine atom ([F])", "bond_dissociation_enthalpy_kj_per_mol": 533}
{"bond": "C-H", "radicals_formed": "CSc1[c]c(OCC(F)(F)F)ccc1 + hydrogen atom ([H])", "bond_dissociation_enthalpy_kj_per_mol": 475}
{"bond": "C-H", "radicals_formed": "CSc1[c]ccc(OCC(F)(F)F)c1 + hydrogen atom ([H])", "bond_dissociation_enthalpy_kj_per_mol": 475}
{"bond": "C-H", "radicals_formed": "CSc1cc[c]c(OCC(F)(F)F)c1 + hydrogen atom ([H])", "bond_dissociation_enthalpy_kj_per_mol": 475}
{"bond": "C-H", "radicals_formed": "CSc1c[c]cc(OCC(F)(F)F)c1 + hydrogen atom ([H])", "bond_dissociation_enthalpy_kj_per_mol": 472}
{"bond": "C-O", "radicals_formed": "CSc1c[c]ccc1 + [O]CC(F)(F)F", "bond_dissociation_enthalpy_kj_per_mol": 426}
{"bond": "C-H", "radicals_formed": "CSc1cccc(O[CH]C(F)(F)F)c1 + hydrogen atom ([H])", "bond_dissociation_enthalpy_kj_per_mol": 407}
{"bond": "C-C", "radicals_formed": "[CH2]Oc1cccc(SC)c1 + F[C](F)F", "bond_dissociation_enthalpy_kj_per_mol": 398}
{"bond": "C-H", "radicals_formed": "[CH2]Sc1cccc(OCC(F)(F)F)c1 + hydrogen atom ([H])", "bond_dissociation_enthalpy_kj_per_mol": 395}
{"bond": "C-S", "radicals_formed": "C[S] + FC(F)(F)COc1c[c]ccc1", "bond_dissociation_enthalpy_kj_per_mol": 363}
{"bond": "C-S", "radicals_formed": "methyl radical ([CH3]) + FC(F)(F)COc1cccc([S])c1", "bond_dissociation_enthalpy_kj_per_mol": 283}
{"bond": "C-O", "radicals_formed": "CSc1cccc([O])c1 + [CH2]C(F)(F)F", "bond_dissociation_enthalpy_kj_per_mol": 272}

### CSc1cccc(OCC=O)c1

{"bond": "C-H", "radicals_formed": "CSc1[c]ccc(OCC=O)c1 + hydrogen atom ([H])", "bond_dissociation_enthalpy_kj_per_mol": 479}
{"bond": "C-H", "radicals_formed": "CSc1cc[c]c(OCC=O)c1 + hydrogen atom ([H])", "bond_dissociation_enthalpy_kj_per_mol": 474}
{"bond": "C-H", "radicals_formed": "CSc1c[c]cc(OCC=O)c1 + hydrogen atom ([H])", "bond_dissociation_enthalpy_kj_per_mol": 471}
{"bond": "C-H", "radicals_formed": "CSc1[c]c(OCC=O)ccc1 + hydrogen atom ([H])", "bond_dissociation_enthalpy_kj_per_mol": 467}
{"bond": "C-O", "radicals_formed": "CSc1c[c]ccc1 + [O]CC=O", "bond_dissociation_enthalpy_kj_per_mol": 425}
{"bond": "C-H", "radicals_formed": "[CH2]Sc1cccc(OCC=O)c1 + hydrogen atom ([H])", "bond_dissociation_enthalpy_kj_per_mol": 393}
{"bond": "C-H", "radicals_formed": "CSc1cccc(OC[C]=O)c1 + hydrogen atom ([H])", "bond_dissociation_enthalpy_kj_per_mol": 375}
{"bond": "C-S", "radicals_formed": "C[S] + O=CCOc1c[c]ccc1", "bond_dissociation_enthalpy_kj_per_mol": 362}
{"bond": "C-H", "radicals_formed": "CSc1cccc(O[CH]C=O)c1 + hydrogen atom ([H])", "bond_dissociation_enthalpy_kj_per_mol": 355}
{"bond": "C-C", "radicals_formed": "[CH2]Oc1cccc(SC)c1 + formyl radical ([CH]=O)", "bond_dissociation_enthalpy_kj_per_mol": 331}
{"bond": "C-S", "radicals_formed": "methyl radical ([CH3]) + O=CCOc1cccc([S])c1", "bond_dissociation_enthalpy_kj_per_mol": 283}
{"bond": "C-O", "radicals_formed": "CSc1cccc([O])c1 + [CH2]C=O", "bond_dissociation_enthalpy_kj_per_mol": 237}

### CSc1cccc(OCCO)c1

{"bond": "C-H", "radicals_formed": "CSc1cc[c]c(OCCO)c1 + hydrogen atom ([H])", "bond_dissociation_enthalpy_kj_per_mol": 475}
{"bond": "C-H", "radicals_formed": "CSc1[c]c(OCCO)ccc1 + hydrogen atom ([H])", "bond_dissociation_enthalpy_kj_per_mol": 475}
{"bond": "C-H", "radicals_formed": "CSc1[c]ccc(OCCO)c1 + hydrogen atom ([H])", "bond_dissociation_enthalpy_kj_per_mol": 474}
{"bond": "C-H", "radicals_formed": "CSc1c[c]cc(OCCO)c1 + hydrogen atom ([H])", "bond_dissociation_enthalpy_kj_per_mol": 471}
{"bond": "O-H", "radicals_formed": "CSc1cccc(OCC[O])c1 + hydrogen atom ([H])", "bond_dissociation_enthalpy_kj_per_mol": 449}
{"bond": "C-O", "radicals_formed": "CSc1c[c]ccc1 + [O]CCO", "bond_dissociation_enthalpy_kj_per_mol": 428}
{"bond": "C-H", "radicals_formed": "CSc1cccc(O[CH]CO)c1 + hydrogen atom ([H])", "bond_dissociation_enthalpy_kj_per_mol": 410}
{"bond": "C-O", "radicals_formed": "[CH2]COc1cccc(SC)c1 + hydroxyl radical ([OH])", "bond_dissociation_enthalpy_kj_per_mol": 401}
{"bond": "C-H", "radicals_formed": "CSc1cccc(OC[CH]O)c1 + hydrogen atom ([H])", "bond_dissociation_enthalpy_kj_per_mol": 400}
{"bond": "C-H", "radicals_formed": "[CH2]Sc1cccc(OCCO)c1 + hydrogen atom ([H])", "bond_dissociation_enthalpy_kj_per_mol": 394}
{"bond": "C-S", "radicals_formed": "C[S] + OCCOc1c[c]ccc1", "bond_dissociation_enthalpy_kj_per_mol": 362}
{"bond": "C-C", "radicals_formed": "[CH2]Oc1cccc(SC)c1 + [CH2]O", "bond_dissociation_enthalpy_kj_per_mol": 361}
{"bond": "C-O", "radicals_formed": "CSc1cccc([O])c1 + [CH2]CO", "bond_dissociation_enthalpy_kj_per_mol": 284}
{"bond": "C-S", "radicals_formed": "methyl radical ([CH3]) + OCCOc1cccc([S])c1", "bond_dissociation_enthalpy_kj_per_mol": 282}

### CSc1cccc(OCCc2ccccc2)c1

{"bond": "C-H", "radicals_formed": "CSc1cc[c]c(OCCc2ccccc2)c1 + hydrogen atom ([H])", "bond_dissociation_enthalpy_kj_per_mol": 474}
{"bond": "C-H", "radicals_formed": "CSc1[c]ccc(OCCc2ccccc2)c1 + hydrogen atom ([H])", "bond_dissociation_enthalpy_kj_per_mol": 473}
{"bond": "C-H", "radicals_formed": "CSc1cccc(OCCc2cc[c]cc2)c1 + hydrogen atom ([H])", "bond_dissociation_enthalpy_kj_per_mol": 472}
{"bond": "C-H", "radicals_formed": "CSc1cccc(OCCc2c[c]ccc2)c1 + hydrogen atom ([H])", "bond_dissociation_enthalpy_kj_per_mol": 471}
{"bond": "C-H", "radicals_formed": "CSc1cccc(OCCc2[c]cccc2)c1 + hydrogen atom ([H])", "bond_dissociation_enthalpy_kj_per_mol": 470}
{"bond": "C-H", "radicals_formed": "CSc1c[c]cc(OCCc2ccccc2)c1 + hydrogen atom ([H])", "bond_dissociation_enthalpy_kj_per_mol": 470}
{"bond": "C-H", "radicals_formed": "CSc1[c]c(OCCc2ccccc2)ccc1 + hydrogen atom ([H])", "bond_dissociation_enthalpy_kj_per_mol": 465}
{"bond": "C-C", "radicals_formed": "[CH2]COc1cccc(SC)c1 + phenyl radical ([c]1ccccc1)", "bond_dissociation_enthalpy_kj_per_mol": 433}
{"bond": "C-O", "radicals_formed": "CSc1c[c]ccc1 + [O]CCc1ccccc1", "bond_dissociation_enthalpy_kj_per_mol": 426}
{"bond": "C-H", "radicals_formed": "CSc1cccc(O[CH]Cc2ccccc2)c1 + hydrogen atom ([H])", "bond_dissociation_enthalpy_kj_per_mol": 403}
{"bond": "C-H", "radicals_formed": "[CH2]Sc1cccc(OCCc2ccccc2)c1 + hydrogen atom ([H])", "bond_dissociation_enthalpy_kj_per_mol": 393}
{"bond": "C-H", "radicals_formed": "CSc1cccc(OC[CH]c2ccccc2)c1 + hydrogen atom ([H])", "bond_dissociation_enthalpy_kj_per_mol": 373}
{"bond": "C-S", "radicals_formed": "C[S] + [c]1cccc(OCCc2ccccc2)c1", "bond_dissociation_enthalpy_kj_per_mol": 360}
{"bond": "C-C", "radicals_formed": "[CH2]Oc1cccc(SC)c1 + benzyl radical ([CH2]c1ccccc1)", "bond_dissociation_enthalpy_kj_per_mol": 319}
{"bond": "C-O", "radicals_formed": "CSc1cccc([O])c1 + [CH2]Cc1ccccc1", "bond_dissociation_enthalpy_kj_per_mol": 281}
{"bond": "C-S", "radicals_formed": "methyl radical ([CH3]) + [S]c1cccc(OCCc2ccccc2)c1", "bond_dissociation_enthalpy_kj_per_mol": 279}

### CSc1cccc(OCN(C)C)c1

{"bond": "C-H", "radicals_formed": "CSc1cc[c]c(OCN(C)C)c1 + hydrogen atom ([H])", "bond_dissociation_enthalpy_kj_per_mol": 471}
{"bond": "C-H", "radicals_formed": "CSc1[c]ccc(OCN(C)C)c1 + hydrogen atom ([H])", "bond_dissociation_enthalpy_kj_per_mol": 469}
{"bond": "C-H", "radicals_formed": "CSc1c[c]cc(OCN(C)C)c1 + hydrogen atom ([H])", "bond_dissociation_enthalpy_kj_per_mol": 466}
{"bond": "C-H", "radicals_formed": "CSc1[c]c(OCN(C)C)ccc1 + hydrogen atom ([H])", "bond_dissociation_enthalpy_kj_per_mol": 464}
{"bond": "C-O", "radicals_formed": "CSc1c[c]ccc1 + CN(C)C[O]", "bond_dissociation_enthalpy_kj_per_mol": 420}
{"bond": "C-H", "radicals_formed": "CSc1cccc(O[CH]N(C)C)c1 + hydrogen atom ([H])", "bond_dissociation_enthalpy_kj_per_mol": 389}
{"bond": "C-H", "radicals_formed": "[CH2]Sc1cccc(OCN(C)C)c1 + hydrogen atom ([H])", "bond_dissociation_enthalpy_kj_per_mol": 388}
{"bond": "C-H", "radicals_formed": "[CH2]N(C)COc1cccc(SC)c1 + hydrogen atom ([H])", "bond_dissociation_enthalpy_kj_per_mol": 387}
{"bond": "C-S", "radicals_formed": "C[S] + CN(C)COc1c[c]ccc1", "bond_dissociation_enthalpy_kj_per_mol": 357}
{"bond": "C-N", "radicals_formed": "[CH2]Oc1cccc(SC)c1 + C[N]C", "bond_dissociation_enthalpy_kj_per_mol": 339}
{"bond": "C-N", "radicals_formed": "C[N]COc1cccc(SC)c1 + methyl radical ([CH3])", "bond_dissociation_enthalpy_kj_per_mol": 336}
{"bond": "C-S", "radicals_formed": "methyl radical ([CH3]) + CN(C)COc1cccc([S])c1", "bond_dissociation_enthalpy_kj_per_mol": 276}
{"bond": "C-O", "radicals_formed": "CSc1cccc([O])c1 + [CH2]N(C)C", "bond_dissociation_enthalpy_kj_per_mol": 256}

### CSc1cccc(OCNC(C)=O)c1

{"bond": "C-H", "radicals_formed": "CSc1cc[c]c(OCNC(C)=O)c1 + hydrogen atom ([H])", "bond_dissociation_enthalpy_kj_per_mol": 482}
{"bond": "C-H", "radicals_formed": "CSc1[c]ccc(OCNC(C)=O)c1 + hydrogen atom ([H])", "bond_dissociation_enthalpy_kj_per_mol": 478}
{"bond": "C-H", "radicals_formed": "CSc1[c]c(OCNC(C)=O)ccc1 + hydrogen atom ([H])", "bond_dissociation_enthalpy_kj_per_mol": 473}
{"bond": "C-H", "radicals_formed": "CSc1c[c]cc(OCNC(C)=O)c1 + hydrogen atom ([H])", "bond_dissociation_enthalpy_kj_per_mol": 471}
{"bond": "N-H", "radicals_formed": "CSc1cccc(OC[N]C(C)=O)c1 + hydrogen atom ([H])", "bond_dissociation_enthalpy_kj_per_mol": 458}
{"bond": "C-O", "radicals_formed": "CSc1c[c]ccc1 + CC(=O)NC[O]", "bond_dissociation_enthalpy_kj_per_mol": 432}
{"bond": "C-H", "radicals_formed": "[CH2]C(=O)NCOc1cccc(SC)c1 + hydrogen atom ([H])", "bond_dissociation_enthalpy_kj_per_mol": 412}
{"bond": "C-N", "radicals_formed": "[CH2]Oc1cccc(SC)c1 + CC([NH])=O", "bond_dissociation_enthalpy_kj_per_mol": 410}
{"bond": "C-N", "radicals_formed": "CSc1cccc(OC[NH])c1 + acetyl radical (C[C]=O)", "bond_dissociation_enthalpy_kj_per_mol": 409}
{"bond": "C-H", "radicals_formed": "CSc1cccc(O[CH]NC(C)=O)c1 + hydrogen atom ([H])", "bond_dissociation_enthalpy_kj_per_mol": 405}
{"bond": "C-H", "radicals_formed": "[CH2]Sc1cccc(OCNC(C)=O)c1 + hydrogen atom ([H])", "bond_dissociation_enthalpy_kj_per_mol": 394}
{"bond": "C-C", "radicals_formed": "CSc1cccc(OCN[C]=O)c1 + methyl radical ([CH3])", "bond_dissociation_enthalpy_kj_per_mol": 376}
{"bond": "C-S", "radicals_formed": "C[S] + CC(=O)NCOc1c[c]ccc1", "bond_dissociation_enthalpy_kj_per_mol": 366}
{"bond": "C-S", "radicals_formed": "methyl radical ([CH3]) + CC(=O)NCOc1cccc([S])c1", "bond_dissociation_enthalpy_kj_per_mol": 289}
{"bond": "C-O", "radicals_formed": "CSc1cccc([O])c1 + [CH2]NC(C)=O", "bond_dissociation_enthalpy_kj_per_mol": 268}